## Computed reaction energies (gas phase, 298.15 K, ±0.6 kcal/mol)

reaction: type; reaction enthalpy (kcal/mol); Gibbs energy of reaction (kcal/mol); log10 K
CCCN=CC1CCC1 + chlorine, ClCl -> CCCN=CC1CCC1Cl + hydrogen chloride, Cl: chlorination of a saturated carbon; -32.3; -31.8; 23.3
CCCN=CC1CCC1 + methane, C -> C=NCCC + methylcyclobutane, CC1CCC1: exchange of groups with methane; 8.3; 6.4; -4.7
C#Cc1nccc(O)n1 + hydrogen, [H][H] -> C=Cc1nccc(O)n1: hydrogenation of the C#C bond to C=C; -46.7; -37.7; 27.6
C#Cc1nccc(O)n1 + chlorine, ClCl -> C#Cc1nc(O)cc(Cl)n1 + hydrogen chloride, Cl: chlorination of the aromatic ring; -29.9; -29.4; 21.6